Computed conformers (isolated molecules, atoms numbered as in the SMILES, hydrogens last, from a machine-learned potential, ±0.004 eV):

**C#C[C@H]1[C@H](SC)CCN(C=O)[C@H]1OCCCB(O)O**

| conformer | shape | ΔE (eV) |
| --- | --- | --- |
| 1 | C3-C4-S5-C6 -53°; C8-N9-C10-O11 176°; N9-C12-O13-C14 -86°; C12-O13-C14-C15 180°; O13-C14-C15-C16 49° | 0.000 |
| 2 | C3-C4-S5-C6 175°; C8-N9-C10-O11 -4°; N9-C12-O13-C14 -93°; C12-O13-C14-C15 130°; O13-C14-C15-C16 -77°; hydrogen bond O19-H···O11 1.94 Å | 0.031 |
| 3 | C3-C4-S5-C6 -51°; C8-N9-C10-O11 -4°; N9-C12-O13-C14 -78°; C12-O13-C14-C15 -174°; O13-C14-C15-C16 52° | 0.075 |
| 4 | C3-C4-S5-C6 94°; C8-N9-C10-O11 168°; N9-C12-O13-C14 -119°; C12-O13-C14-C15 -171°; O13-C14-C15-C16 166° | 0.239 |
| 5 | C3-C4-S5-C6 -52°; C8-N9-C10-O11 -1°; N9-C12-O13-C14 -104°; C12-O13-C14-C15 70°; O13-C14-C15-C16 55° | 0.303 |

**C#C[C@@H]1[C@H](OCCCB(O)O)N(C=O)CC[C@@H]1SC**

| conformer | shape | ΔE (eV) |
| --- | --- | --- |
| 1 | C3-C4-O5-C6 159°; C4-O5-C6-C7 176°; O5-C6-C7-C8 -70°; C6-C7-C8-B9 86°; C7-C8-B9-O10 151°; hydrogen bond O11-H···O5 1.93 Å | 0.000 |
| 2 | C3-C4-O5-C6 168°; C4-O5-C6-C7 175°; O5-C6-C7-C8 -64°; C6-C7-C8-B9 178°; C7-C8-B9-O10 -5° | 0.002 |
| 3 | C3-C4-O5-C6 159°; C4-O5-C6-C7 103°; O5-C6-C7-C8 75°; C6-C7-C8-B9 -54°; C7-C8-B9-O10 -77° | 0.012 |
| 4 | C3-C4-O5-C6 120°; C4-O5-C6-C7 169°; O5-C6-C7-C8 59°; C6-C7-C8-B9 60°; C7-C8-B9-O10 79° | 0.040 |

**O=C(Nc1ccc(C(=O)Oc2ccccc2)nc1)c1ccccc1**

| conformer | shape | ΔE (eV) |
| --- | --- | --- |
| 1 | O1-C2-N3-C4 -1°; C2-N3-C4-C5 -6°; C6-C7-C8-O9 1°; C7-C8-O10-C11 179°; C8-O10-C11-C12 58° | 0.000 |
| 2 | O1-C2-N3-C4 1°; C2-N3-C4-C5 12°; C6-C7-C8-O9 3°; C7-C8-O10-C11 -179°; C8-O10-C11-C12 -103° | 0.005 |
| 3 | O1-C2-N3-C4 0°; C2-N3-C4-C5 -8°; C6-C7-C8-O9 179°; C7-C8-O10-C11 -179°; C8-O10-C11-C12 59° | 0.044 |
| 4 | O1-C2-N3-C4 0°; C2-N3-C4-C5 -170°; C6-C7-C8-O9 180°; C7-C8-O10-C11 179°; C8-O10-C11-C12 -60° | 0.112 |

**CNC(F)(F)[C@H]1CN(C(=O)O)C[C@H](F)[C@]1(O)OC(N)=O**

| conformer | shape | ΔE (eV) |
| --- | --- | --- |
| 1 | C1-N2-C3-F4 -177°; N2-C3-C6-C7 56°; C7-N8-C9-O10 9°; N8-C9-O11-H28 -179°; C13-C15-O16-H32 -66°; hydrogen bond O16-H···O20 1.91 Å | 0.000 |
| 2 | C1-N2-C3-F4 63°; N2-C3-C6-C7 -67°; C7-N8-C9-O10 8°; N8-C9-O11-H28 -179°; C13-C15-O16-H32 165°; hydrogen bond O16-H···N2 1.94 Å | 0.033 |
| 3 | C1-N2-C3-F4 51°; N2-C3-C6-C7 168°; C7-N8-C9-O10 8°; N8-C9-O11-H28 -179°; C13-C15-O16-H32 158° | 0.037 |
| 4 | C1-N2-C3-F4 56°; N2-C3-C6-C7 -177°; C7-N8-C9-O10 -174°; N8-C9-O11-H28 178°; C13-C15-O16-H32 -66°; hydrogen bond O16-H···O20 1.89 Å | 0.051 |
| 5 | C1-N2-C3-F4 64°; N2-C3-C6-C7 176°; C7-N8-C9-O10 -169°; N8-C9-O11-H28 178°; C13-C15-O16-H32 148°; hydrogen bond N2-H···O20 2.13 Å; hydrogen bond O16-H···N2 1.87 Å | 0.065 |